Bond strengths, calculated (isolated molecules, 298.15 K, from a machine-learned potential, ±1.8 kJ/mol):

FC1C=CC1

bond: radicals formed, bond dissociation enthalpy (kJ/mol)
- C-H: FC1[C]=CC1 + [H] (hydrogen atom), 473.5
- C-H: FC1C=[C]C1 + [H] (hydrogen atom), 468.8
- C-F: [F] (fluorine atom) + [CH]1C=CC1, 440.5
- C-H: F[C]1C=CC1 + [H] (hydrogen atom), 387.4
- C-H: FC1[CH]C=C1 + [H] (hydrogen atom), 383.5

FCC1=CC(c2ccc(Cl)cc2)C1

- C-H: FCC1=CC(c2c[c]c(Cl)cc2)C1 + [H] (hydrogen atom), 478.2
- C-H: FCC1=CC(c2[c]cc(Cl)cc2)C1 + [H] (hydrogen atom), 473.3
- C-H: FCC1=[C]C(c2ccc(Cl)cc2)C1 + [H] (hydrogen atom), 468.0
- C-C: [CH2]F + Clc1ccc(C2C=[C]C2)cc1, 437.1
- C-Cl: FCC1=CC(c2cc[c]cc2)C1 + [Cl] (chlorine atom), 406.8
- C-F: [F] (fluorine atom) + [CH2]C1=CC(c2ccc(Cl)cc2)C1, 402.6
- C-C: FCC1=C[CH]C1 + Clc1cc[c]cc1, 398.7
- C-H: FCC1=CC(c2ccc(Cl)cc2)[CH]1 + [H] (hydrogen atom), 384.9
- C-H: F[CH]C1=CC(c2ccc(Cl)cc2)C1 + [H] (hydrogen atom), 355.6
- C-H: FCC1=C[C](c2ccc(Cl)cc2)C1 + [H] (hydrogen atom), 338.8

FCC1C=CC1

- C-F: [F] (fluorine atom) + [CH2]C1C=CC1, 470.1
- C-H: FCC1[C]=CC1 + [H] (hydrogen atom), 467.7
- C-H: FCC1C=[C]C1 + [H] (hydrogen atom), 466.9
- C-H: F[CH]C1C=CC1 + [H] (hydrogen atom), 414.4
- C-H: FCC1[CH]C=C1 + [H] (hydrogen atom), 381.4
- C-H: FC[C]1C=CC1 + [H] (hydrogen atom), 379.3
- C-C: [CH2]F + [CH]1C=CC1, 348.1

Fc1ccc(C2=CCC2)cc1

- C-F: [F] (fluorine atom) + [c]1ccc(C2=CCC2)cc1, 529.9
- C-C: Fc1cc[c]cc1 + [C]1=CCC1, 506.6
- C-H: Fc1[c]cc(C2=CCC2)cc1 + [H] (hydrogen atom), 481.2
- C-H: Fc1c[c]c(C2=CCC2)cc1 + [H] (hydrogen atom), 473.8
- C-H: Fc1ccc(C2=[C]CC2)cc1 + [H] (hydrogen atom), 467.1
- C-H: Fc1ccc(C2=CC[CH]2)cc1 + [H] (hydrogen atom), 385.2
- C-H: Fc1ccc(C2=C[CH]C2)cc1 + [H] (hydrogen atom), 361.3

N#CC1=CC(N)C1

- C-C: [C]#N + NC1C=[C]C1, 560.4
- C-H: N#CC1=[C]C(N)C1 + [H] (hydrogen atom), 470.1
- N-H: N#CC1=CC([NH])C1 + [H] (hydrogen atom), 424.4
- C-H: N#CC1=CC(N)[CH]1 + [H] (hydrogen atom), 388.4
- C-H: N#CC1=C[C](N)C1 + [H] (hydrogen atom), 325.3
- C-N: N#CC1=C[CH]C1 + [NH2] (amino radical), 313.1

N#CC1=CC(c2ccncc2)C1

- C-C: [C]#N + [C]1=CC(c2ccncc2)C1, 560.0
- C-H: N#CC1=CC(c2[c]cncc2)C1 + [H] (hydrogen atom), 474.6
- C-H: N#CC1=[C]C(c2ccncc2)C1 + [H] (hydrogen atom), 474.4
- C-H: N#CC1=CC(c2c[c]ncc2)C1 + [H] (hydrogen atom), 449.2
- C-H: N#CC1=CC(c2ccncc2)[CH]1 + [H] (hydrogen atom), 388.8
- C-C: N#CC1=C[CH]C1 + [c]1ccncc1, 377.4
- C-H: N#CC1=C[C](c2ccncc2)C1 + [H] (hydrogen atom), 331.2

N#CC1=CCC1

- C-C: [C]#N + [C]1=CCC1, 563.0
- C-H: N#CC1=[C]CC1 + [H] (hydrogen atom), 473.2
- C-H: N#CC1=CC[CH]1 + [H] (hydrogen atom), 388.5
- C-H: N#CC1=C[CH]C1 + [H] (hydrogen atom), 367.6

N#CC1C=CC1

- C-H: N#CC1[C]=CC1 + [H] (hydrogen atom), 475.2
- C-H: N#CC1C=[C]C1 + [H] (hydrogen atom), 474.1
- C-C: [C]#N + [CH]1C=CC1, 465.9
- C-H: N#CC1[CH]C=C1 + [H] (hydrogen atom), 384.2
- C-H: N#C[C]1C=CC1 + [H] (hydrogen atom), 357.1